## Geometry, computed (gas phase, Å, at the energy minimum)

### C[C@H]1NC[C@H]2CC[C@@H](S(=O)(=O)CCl)C[C@H]2[C@H](C(N)=O)CN1P(C)C, C15H29ClN3O3PS

Rotational constants (GHz): 0.300, 0.110, 0.107

53
C15H29ClN3O3PS
N 1.2725 -1.0549 0.7563
H -2.4857 -0.2329 -0.2984
H -1.5000 -0.3942 3.4165
H -2.1961 -2.4992 2.3958
H -2.2669 4.5451 3.0095
H 3.5218 -2.3321 -0.1666
H 2.1138 -1.0936 1.3169
O -3.4092 2.2201 4.0259
C 2.5770 -2.7058 -0.5576
C 3.5704 1.5170 -1.0016
H -0.5749 -2.1202 -3.9465
C -1.1925 -1.0364 -2.3694
H -3.3677 1.0839 1.5257
H -0.3108 1.0532 1.3870
O -2.3135 -1.5120 -2.3173
C 0.7254 0.4908 -1.4489
C -2.3876 0.9353 1.9840
C -2.2443 3.7605 2.2574
H 4.1545 0.9819 -3.8748
H 0.8390 1.1161 -2.3345
H -3.2486 -0.4501 3.3899
H 2.4335 1.3342 -3.6887
H 4.5771 1.8823 -1.2079
H -1.3324 3.8126 1.6723
H 0.5736 -2.1043 -0.8592
P 3.3625 -0.0872 -1.8773
H -1.4212 1.9500 0.3430
C 0.1539 -1.6345 1.4823
H -1.3273 -2.3059 0.0620
H 2.9676 -0.2601 -4.2656
H 2.8549 2.2787 -1.3119
C -2.3189 -1.5892 1.8044
H 0.2864 -2.7056 1.6963
C 1.5086 -1.6268 -0.5588
C -1.1954 -1.4794 0.7635
C -1.2961 1.0285 0.9180
H 0.6791 -1.2095 -3.1549
H -3.2716 -1.6784 1.2787
H -1.2789 0.9314 -1.7725
C -0.7498 0.0508 -1.3861
S -2.2423 2.2342 3.1967
C 3.1924 0.5588 -3.5837
N -0.3031 -1.3631 -3.3430
O -0.9344 2.1863 3.7898
H 0.9068 1.1219 -0.5762
C -2.3665 -0.3900 2.7538
Cl -3.6443 3.9133 1.1970
H 2.2349 -3.5252 0.0749
C -1.4304 -0.1742 -0.0146
H 0.1204 -1.1298 2.4474
H 3.4823 1.3628 0.0737
N 1.7429 -0.5641 -1.5432
H 2.7590 -3.0910 -1.5597

### C[C@H]1NC[C@H]2CC[C@@H](S(=O)(=O)CCl)C[C@H]2[C@@H](C(N)=O)CN1P(C)C, C15H29ClN3O3PS

Rotational constants (GHz): 0.321, 0.115, 0.106

53
C15H29ClN3O3PS
C -0.1158 2.5072 1.2983
C -1.3701 0.6909 0.0447
H -0.3497 0.5001 1.9225
H -4.7321 -1.7708 1.2871
H -1.5285 -1.3729 -1.9054
H 3.5419 3.1516 -4.0696
C 1.5298 -0.9274 0.7041
C 0.5685 -1.9101 0.0257
H 2.6684 -1.3907 -1.8440
C 3.2685 -0.7913 -1.1555
C -0.1597 1.0091 0.9732
H -1.6527 -0.7846 3.5132
H -5.4831 -0.5948 2.3747
C 2.9199 0.6836 -1.3587
H 3.2235 -2.2443 0.4305
H 4.3157 -0.9649 -1.4001
H 3.6013 1.3116 -0.7775
H -2.6888 -2.3249 0.7499
C -2.1338 -2.0138 -1.2674
C 2.9246 2.8412 -3.2310
C -1.9534 -1.7176 0.2213
P -3.2265 0.0889 1.8712
H -1.9443 1.6032 -0.1132
N -0.6647 -2.1147 0.7926
H -1.2569 3.9690 2.1180
H 3.2435 3.3425 -2.3206
H 0.3489 -1.5943 -0.9956
S 3.2729 1.0835 -3.0612
O 2.3877 0.3450 -3.9113
C -4.8326 -0.7066 1.5065
H 1.9399 1.1167 1.0707
O 0.8399 3.2200 1.0391
H 1.0837 -2.8695 -0.0681
N -2.2945 -0.3324 0.5165
H 1.4469 -1.1212 1.7774
H -3.1762 -1.8552 -1.5377
N -1.2207 2.9861 1.9195
C -2.6794 -1.0140 3.2342
H -1.0115 0.3951 -0.9386
H -2.0284 2.4071 2.0911
H 1.2450 2.0290 -1.0877
Cl 1.2428 3.2325 -3.5714
H 0.8347 0.4234 -1.6817
C 2.9812 -1.1890 0.2898
H -5.2987 -0.2096 0.6581
H -0.7245 -3.0775 1.0841
C 1.4720 0.9695 -0.9837
H -2.7413 -2.0718 2.9757
H 3.6428 -0.6214 0.9497
H -1.8659 -3.0487 -1.4811
O 4.6951 0.9992 -3.2438
C 1.2176 0.5566 0.4696
H -3.3226 -0.8285 4.0957

### C[C@H]1NC[C@H]2CCC[C@H]2N1, C8H16N2

Rotational constants (GHz): 2.287, 1.110, 0.918

26
C8H16N2
H 3.5316 -1.3313 0.6167
C 1.6663 -0.6021 -0.1476
H 1.4872 1.4118 -0.4604
C -1.8088 1.5380 0.6166
H 3.5617 0.3799 0.1631
C 2.9579 -0.4075 0.6139
H -0.1332 -2.3032 -1.2342
N 0.9027 0.6450 -0.1487
H -2.8322 -0.3900 0.9189
H -1.9396 -0.7660 -1.2224
C -1.1641 1.7875 -0.7578
C -1.1668 -0.5794 -0.4712
H -0.9662 -2.6003 0.2825
H -0.0365 0.4198 -2.0481
C -0.3716 -1.8654 -0.2614
H -1.2097 1.9990 1.3984
H 2.7395 -0.1221 1.6432
H -2.8074 1.9679 0.6724
N 0.8910 -1.6724 0.4467
C -0.2900 0.5640 -0.9879
H -0.5978 2.7187 -0.7987
H 1.8891 -0.9265 -1.1766
H -1.9256 1.8280 -1.5390
H 0.7022 -1.4155 1.4100
C -1.8238 0.0020 0.7924
H -1.2559 -0.2799 1.6791

### C[C@H]1NC[C@@H]2CCC[C@@H]2N1, C8H16N2

Rotational constants (GHz): 2.734, 0.997, 0.838

26
C8H16N2
H 1.2955 2.2513 -0.1707
H 0.0120 -2.1194 -3.1191
H 0.8094 -1.3555 1.1256
H 0.6944 -0.3495 3.3042
H 1.1825 -1.2386 -1.1076
C 0.4249 -0.6379 -1.6176
C -0.1723 -0.1806 2.6681
H 1.2772 -0.9526 -3.5626
H 1.7177 0.6302 0.3387
H -1.0146 1.8312 2.5133
H -1.5925 -0.5165 -1.5218
C -0.9419 -0.3267 0.3944
N -0.8475 -0.8940 -0.9473
C -0.1973 1.2561 2.0806
N 0.9021 0.7395 -1.5572
C 0.3212 -1.0788 -3.0608
H -0.6954 -2.0753 1.6728
H -2.0021 -0.3146 0.6614
H -0.4212 -0.4718 -3.5854
H -1.0689 1.8349 0.1518
C -0.2022 -1.1281 1.4644
C 0.9530 1.2156 -0.1803
H -1.0556 -0.3425 3.2856
H 0.7222 1.7996 2.3042
H 0.2763 1.3280 -2.0988
C -0.3768 1.0959 0.5639

### C[C@H]1NCC[C@](/C=N\c2cscc2C(F)F)(Cc2ccncn2)N1, C16H19F2N5S

Rotational constants (GHz): 0.269, 0.239, 0.168

43
C16H19F2N5S
H -1.0368 3.6548 -2.1964
H -1.9807 -2.2218 0.1819
N -2.7130 3.0309 -1.1826
H -0.3363 -0.7279 -2.6285
C -3.3548 1.9514 -0.7321
C -0.9824 -0.7985 -1.7573
C 1.8659 -0.0016 -1.0318
H -0.0860 -3.2939 -1.3283
C 0.5941 -2.5653 -0.8817
C 1.7639 -2.2831 -1.8145
H 2.3533 -3.1906 -1.9396
C -1.6392 0.5340 -1.5589
N 2.6026 -1.2538 -1.2132
C 2.7834 1.0549 -0.4594
H 1.0243 2.1647 3.8367
N -1.2059 -1.3707 1.8035
C -1.1570 -1.6117 0.5584
S 1.7204 -0.1600 4.1083
F -2.4369 1.4148 2.3228
C -1.5644 2.7904 -1.8151
H 0.9876 -2.9910 0.0437
C -1.1377 1.6933 2.0205
C -0.2196 0.7532 2.7235
C -2.8573 0.6684 -0.9005
H 0.9636 -2.3414 3.2897
C -0.1593 -1.2625 -0.5293
H 1.4421 0.3615 -1.9757
H 3.1487 0.7399 0.5187
N -0.9907 1.6076 -2.0305
H 3.4167 -1.0878 -1.7915
F -0.8999 2.9684 2.4231
C -0.2238 -0.6637 2.5239
H -1.0271 1.6514 0.9376
C 0.7694 -1.2840 3.2318
H 1.3941 -1.9950 -2.8086
C 0.7872 1.1544 3.5517
H -4.2891 2.1238 -0.2149
H 3.6419 1.2154 -1.1114
H 2.2450 1.9942 -0.3535
H 1.1669 -0.4676 0.7775
H -3.3936 -0.1888 -0.5203
N 0.7559 -0.2055 -0.1127
H -1.7352 -1.5613 -1.9649

### C[C@H]1NCC[C@@](/C=N/c2cscc2C(F)F)(Cc2ccncn2)N1, C16H19F2N5S

Rotational constants (GHz): 0.270, 0.164, 0.110

43
C16H19F2N5S
F -2.9424 -1.8075 -2.1763
H 2.9499 0.3818 0.5880
C 2.4462 1.9860 2.6109
C 0.0486 -2.2595 1.6803
C 0.9382 -0.2931 0.3851
N 1.4242 -1.2799 -0.5741
H 1.4141 -0.8495 -1.4940
F -3.6724 -0.9950 -4.0707
H -0.2657 4.4391 1.8820
C -2.2774 2.2782 -1.0760
C -2.7438 -0.8192 -3.0963
H 0.3754 -0.2681 2.4724
C 0.6000 -2.5003 -0.6312
C -3.9353 1.3775 -2.6683
H -1.0049 0.7663 0.7769
H -0.4391 -2.2591 -0.8851
H 1.1957 -2.9297 -2.6547
S -3.7479 2.8157 -1.7658
N 0.7435 2.7963 1.1695
H 2.1956 -3.6975 -1.4188
H 1.8504 -1.1673 2.1107
C -0.3963 0.3111 -0.0095
H -4.7873 1.2318 -3.3093
H 3.2381 1.2829 2.8239
C -1.9412 1.0320 -1.5356
C 0.5194 3.7258 2.0978
H 0.5686 -4.3216 -1.7585
H 1.5034 -3.4434 0.8981
H 2.6501 3.1049 4.4403
H -0.9975 -2.0493 1.4401
H -1.6945 2.9030 -0.4187
C 2.1212 2.9956 3.5024
C 1.9823 0.8479 0.4046
N 1.1520 3.8805 3.2593
H -1.7561 -0.9742 -3.5273
C 0.8370 -0.9557 1.7592
N 0.5588 -3.1611 0.6557
H 0.0596 -2.7697 2.6425
N -0.7672 0.3276 -1.2257
C -2.8961 0.5187 -2.4625
H 1.9996 1.3072 -0.5855
C 1.7190 1.9125 1.4268
C 1.1744 -3.4218 -1.6825